Reaction thermochemistry, computed (isolated molecules, 298.15 K, ±0.03 eV):

reaction	type	ΔH (eV)	Gibbs energy of reaction (eV)
CC(C)(C)C=C[N+](=O)[O-] + C (methane) -> C=C[N+](=O)[O-] + CC(C)(C)C (neopentane)	exchange of groups with methane	0.240	0.218